Conformers, computed (gas phase, atoms numbered as in the SMILES, hydrogens last, ±0.1 kcal/mol)

C=C(C)/C(O)=C\C(=O)CC(=O)O

| conformer | shape | ΔE (kcal/mol) |
| --- | --- | --- |
| 1 | C1-C2-C4-O5 65°; C2-C4-O5-H18 -1°; C4-C6-C7-O8 1°; C6-C7-C9-C10 160°; C7-C9-C10-O11 -160°; hydrogen bond O12-H···O8 1.71 Å | 0.00 |
| 2 | C1-C2-C4-O5 130°; C2-C4-O5-H18 177°; C4-C6-C7-O8 152°; C6-C7-C9-C10 131°; C7-C9-C10-O11 -140°; hydrogen bond O12-H···O8 1.82 Å | 0.59 |
| 3 | C1-C2-C4-O5 -120°; C2-C4-O5-H18 -177°; C4-C6-C7-O8 -166°; C6-C7-C9-C10 144°; C7-C9-C10-O11 -152°; hydrogen bond O12-H···O8 1.72 Å | 1.42 |
| 4 | C1-C2-C4-O5 60°; C2-C4-O5-H18 1°; C4-C6-C7-O8 8°; C6-C7-C9-C10 77°; C7-C9-C10-O11 4° | 1.99 |
| 5 | C1-C2-C4-O5 65°; C2-C4-O5-H18 -2°; C4-C6-C7-O8 0°; C6-C7-C9-C10 -71°; C7-C9-C10-O11 2° | 2.31 |

C=C(C)/C(O)=C/C(=O)CCC(C)=O

| conformer | shape | ΔE (kcal/mol) |
| --- | --- | --- |
| 1 | C1-C2-C4-O5 0°; C2-C4-O5-H19 180°; C4-C6-C7-O8 0°; C6-C7-C9-C10 -180°; C7-C9-C10-C11 180°; hydrogen bond O5-H···O8 1.65 Å | 0.00 |
| 2 | C1-C2-C4-O5 150°; C2-C4-O5-H19 179°; C4-C6-C7-O8 1°; C6-C7-C9-C10 -175°; C7-C9-C10-C11 67°; hydrogen bond O5-H···O8 1.64 Å | 0.60 |
| 3 | C1-C2-C4-O5 149°; C2-C4-O5-H19 -180°; C4-C6-C7-O8 0°; C6-C7-C9-C10 172°; C7-C9-C10-C11 -67°; hydrogen bond O5-H···O8 1.64 Å | 0.62 |
| 4 | C1-C2-C4-O5 0°; C2-C4-O5-H19 -179°; C4-C6-C7-O8 1°; C6-C7-C9-C10 75°; C7-C9-C10-C11 58°; hydrogen bond O5-H···O8 1.64 Å | 2.26 |

C=C(C)/C(O)=C\C(=O)CCC(C)=O

| conformer | shape | ΔE (kcal/mol) |
| --- | --- | --- |
| 1 | C1-C2-C4-O5 63°; C2-C4-O5-H19 0°; C4-C6-C7-O8 3°; C6-C7-C9-C10 -176°; C7-C9-C10-C11 -174° | 0.00 |
| 2 | C1-C2-C4-O5 64°; C2-C4-O5-H19 -1°; C4-C6-C7-O8 0°; C6-C7-C9-C10 178°; C7-C9-C10-C11 173° | 0.01 |
| 3 | C1-C2-C4-O5 110°; C2-C4-O5-H19 175°; C4-C6-C7-O8 178°; C6-C7-C9-C10 -160°; C7-C9-C10-C11 65° | 0.18 |
| 4 | C1-C2-C4-O5 102°; C2-C4-O5-H19 -15°; C4-C6-C7-O8 169°; C6-C7-C9-C10 -178°; C7-C9-C10-C11 -67° | 1.30 |
| 5 | C1-C2-C4-O5 58°; C2-C4-O5-H19 2°; C4-C6-C7-O8 12°; C6-C7-C9-C10 80°; C7-C9-C10-C11 57° | 1.44 |